Computed bonds broken and formed (isolated molecules, 298.15 K, bond dissociation enthalpies in kJ/mol, ±2 kJ/mol)

CC(C)OC(=O)Cc1ccccc1 + methane (C) -> ethylbenzene (CCc1ccccc1) + CC(C)OC=O: ΔH 38 kJ/mol
  broken: C-C in CC(C)OC(=O)Cc1ccccc1 336, C-H in methane (C) 438
  formed: C-C in ethylbenzene (CCc1ccccc1) 324, C-H in CC(C)OC=O 412

O=c1ccoc(C(F)(F)F)c1 + water (O) -> OC(F)(F)F + O=c1ccocc1: ΔH -11 kJ/mol
  broken: C-C in O=c1ccoc(C(F)(F)F)c1 445, O-H in water (O) 496
  formed: C-O in OC(F)(F)F 480, C-H in O=c1ccocc1 472